Reaction thermochemistry (computed, isolated molecules, 298.15 K, ±2 to 5 kJ/mol)

{"reaction": "O=Cn1nnc(C(F)F)n1 + C#N (hydrogen cyanide) ⇌ N#CC(O)n1nnc(C(F)F)n1", "type": "addition of hydrogen cyanide to the carbonyl group", "delta_h_kj_per_mol": -26.7}
{"reaction": "O=Cn1nnc(C(F)F)n1 + CN (methylamine) ⇌ CN=Cn1nnc(C(F)F)n1 + O (water)", "type": "imine formation with methylamine", "delta_h_kj_per_mol": -16.8}
{"reaction": "O=Cn1nnc(C(F)F)n1 + NO (hydroxylamine) ⇌ ON=Cn1nnc(C(F)F)n1 + O (water)", "type": "oxime formation", "delta_h_kj_per_mol": -30.5}
{"reaction": "O=Cn1nnc(C(F)F)n1 + [H][H] (hydrogen) ⇌ OCn1nnc(C(F)F)n1", "type": "hydrogenation of the C=O bond", "delta_h_kj_per_mol": -81.3}
{"reaction": "O=Cn1nnc(C(F)F)n1 + CO (methanol) ⇌ COC(O)n1nnc(C(F)F)n1", "type": "addition of methanol to the carbonyl group", "delta_h_kj_per_mol": -51.6}
{"reaction": "O=Cn1nnc(C(F)F)n1 + ClCl (chlorine) ⇌ O=Cn1nnc(C(F)(F)Cl)n1 + Cl (hydrogen chloride)", "type": "chlorination of a saturated carbon", "delta_h_kj_per_mol": -111.6}
{"reaction": "O=Cn1nnc(C(F)F)n1 + OO (hydrogen peroxide) ⇌ O=C(O)n1nnc(C(F)F)n1 + O (water)", "type": "oxidation of the C(=O)-H group with hydrogen peroxide", "delta_h_kj_per_mol": -339.9}
{"reaction": "O=Cn1nncc1F + CN (methylamine) ⇌ CN=Cn1nncc1F + O (water)", "type": "imine formation with methylamine", "delta_h_kj_per_mol": -12.3}
{"reaction": "O=Cn1nncc1F + C#N (hydrogen cyanide) ⇌ N#CC(O)n1nncc1F", "type": "addition of hydrogen cyanide to the carbonyl group", "delta_h_kj_per_mol": -18.3}
{"reaction": "O=Cn1nncc1F + OO (hydrogen peroxide) ⇌ O=C(O)n1nncc1F + O (water)", "type": "oxidation of the C(=O)-H group with hydrogen peroxide", "delta_h_kj_per_mol": -346.5}
{"reaction": "O=Cn1nncc1F + CO (methanol) ⇌ COC(O)n1nncc1F", "type": "addition of methanol to the carbonyl group", "delta_h_kj_per_mol": -40.1}
{"reaction": "O=Cn1nncc1F + ClCl (chlorine) ⇌ O=Cn1nnc(Cl)c1F + Cl (hydrogen chloride)", "type": "chlorination of the aromatic ring", "delta_h_kj_per_mol": -100.2}
{"reaction": "O=Cn1nncc1F + NO (hydroxylamine) ⇌ ON=Cn1nncc1F + O (water)", "type": "oxime formation", "delta_h_kj_per_mol": -21.5}
{"reaction": "O=Cn1nncc1F + [H][H] (hydrogen) ⇌ OCn1nncc1F", "type": "hydrogenation of the C=O bond", "delta_h_kj_per_mol": -69.6}
{"reaction": "O=Cn1nncc1F + O[N+](=O)[O-] (nitric acid) ⇌ O=Cn1nnc([N+](=O)[O-])c1F + O (water)", "type": "nitration of the aromatic ring with nitric acid", "delta_h_kj_per_mol": -79.2}
{"reaction": "O=Cn1nnnc1F + OO (hydrogen peroxide) ⇌ O=C(O)n1nnnc1F + O (water)", "type": "oxidation of the C(=O)-H group with hydrogen peroxide", "delta_h_kj_per_mol": -343.1}
{"reaction": "O=Cn1nnnc1F + [H][H] (hydrogen) ⇌ OCn1nnnc1F", "type": "hydrogenation of the C=O bond", "delta_h_kj_per_mol": -75.0}
{"reaction": "O=Cn1nnnc1F + CN (methylamine) ⇌ CN=Cn1nnnc1F + O (water)", "type": "imine formation with methylamine", "delta_h_kj_per_mol": -17.0}
{"reaction": "O=Cn1nnnc1F + CO (methanol) ⇌ COC(O)n1nnnc1F", "type": "addition of methanol to the carbonyl group", "delta_h_kj_per_mol": -44.4}
{"reaction": "O=Cn1nnnc1F + NO (hydroxylamine) ⇌ ON=Cn1nnnc1F + O (water)", "type": "oxime formation", "delta_h_kj_per_mol": -28.5}
{"reaction": "O=Cn1nnnc1F + O (water) ⇌ OC(O)n1nnnc1F", "type": "hydration of the carbonyl group", "delta_h_kj_per_mol": -22.0}
{"reaction": "O=Cn1nnnc1F + C#N (hydrogen cyanide) ⇌ N#CC(O)n1nnnc1F", "type": "addition of hydrogen cyanide to the carbonyl group", "delta_h_kj_per_mol": -15.9}
{"reaction": "O=S(=O)(C#Cc1c[nH]nn1)c1cccc(C=NO)c1 + [H][H] (hydrogen) ⇌ O=S(=O)(C#Cc1c[nH]nn1)c1cccc(CNO)c1", "type": "hydrogenation of the C=N bond", "delta_h_kj_per_mol": -65.1}
{"reaction": "O=S(=O)(C#Cc1c[nH]nn1)c1cccc(C=NO)c1 + ClCl (chlorine) ⇌ O=S(=O)(C#Cc1c[nH]nn1)c1cc(C=NO)ccc1Cl + Cl (hydrogen chloride)", "type": "chlorination of the aromatic ring", "delta_h_kj_per_mol": -105.7}
{"reaction": "O=S(=O)(C#Cc1c[nH]nn1)c1cccc(C=NO)c1 + O[N+](=O)[O-] (nitric acid) ⇌ O=[N+]([O-])c1ccc(C=NO)cc1S(=O)(=O)C#Cc1c[nH]nn1 + O (water)", "type": "nitration of the aromatic ring with nitric acid", "delta_h_kj_per_mol": -89.1}
{"reaction": "O=S(=O)(C#Cc1c[nH]nn1)c1cccc(C=NO)c1 + C (methane) ⇌ C#CS(=O)(=O)c1cccc(C=NO)c1 + Cc1c[nH]nn1", "type": "exchange of groups with methane", "delta_h_kj_per_mol": 26.9}
{"reaction": "O=S(=O)(C#Cc1c[nH]nn1)c1cccc(C=NO)c1 + ClCl (chlorine) ⇌ O=S(=O)(C#Cc1c[nH]nn1)c1ccc(Cl)c(C=NO)c1 + Cl (hydrogen chloride)", "type": "chlorination of the aromatic ring", "delta_h_kj_per_mol": -114.9}
{"reaction": "O=S(=O)(C#Cc1c[nH]nn1)c1cccc(C=NO)c1 + C (methane) ⇌ C=NO + Cc1cccc(S(=O)(=O)C#Cc2c[nH]nn2)c1", "type": "exchange of groups with methane", "delta_h_kj_per_mol": 32.1}
{"reaction": "O=S(=O)(C#Cc1c[nH]nn1)c1cccc(C=NO)c1 + O[N+](=O)[O-] (nitric acid) ⇌ O=[N+]([O-])c1cc(C=NO)cc(S(=O)(=O)C#Cc2c[nH]nn2)c1 + O (water)", "type": "nitration of the aromatic ring with nitric acid", "delta_h_kj_per_mol": -115.1}
{"reaction": "O=S(=O)(C#Cc1c[nH]nn1)c1cccc(C=NO)c1 + [H][H] (hydrogen) ⇌ O=S(=O)(C=Cc1c[nH]nn1)c1cccc(C=NO)c1", "type": "hydrogenation of the C#C bond to C=C", "delta_h_kj_per_mol": -216.8}